**Electron affinities of radicals (computed, isolated molecules, 298.15 K, ±0.5 kcal/mol)**

radical: anion | electron affinity (kcal/mol)
[CH2]S(=O)(=O)C=CCS(C)(=O)=O: [CH2-]S(=O)(=O)C=CCS(C)(=O)=O | 67.1
CS(=O)(=O)[CH]C=CS(C)(=O)=O: CS(=O)(=O)C=C[CH-]S(C)(=O)=O | 72.8
[CH2]S(=O)(=O)CC=CS(C)(=O)=O: [CH2-]S(=O)(=O)CC=CS(C)(=O)=O | 65.5
[CH2]S(=O)(=O)CC=CC#N: [CH2-]S(=O)(=O)CC=CC#N | 62.0
CS(=O)(=O)[CH]C=CC#N: CS(=O)(=O)[CH-]C=CC#N | 67.2
[CH2]S(=O)(=O)CC=CC(F)(F)F: [CH2-]S(=O)(=O)CC=CC(F)(F)F | 61.1
CS(=O)(=O)[CH]C=CC(F)(F)F: CS(=O)(=O)[CH-]C=CC(F)(F)F | 64.5
[CH2]S(=O)(=O)CC=CCC#N: [CH2-]S(=O)(=O)CC=CCC#N | 59.8
CS(=O)(=O)[CH]C=CCC#N: CS(=O)(=O)[CH-]C=CCC#N | 56.8
CS(=O)(=O)CC=C[CH]C#N: CS(=O)(=O)CC=C[CH-]C#N | 55.8
[CH2]S(=O)(=O)CC=CCC(=O)O: [CH2-]S(=O)(=O)CC=CCC(=O)O | 66.9
CS(=O)(=O)[CH]C=CCC(=O)O: CS(=O)(=O)[CH-]C=CCC(=O)O | 57.8
CS(=O)(=O)CC=C[CH]C(=O)O: CS(=O)(=O)CC=C[CH-]C(=O)O | 57.0
CS(=O)(=O)CC=CCC([O])=O: CS(=O)(=O)CC=CCC(=O)[O-] | 92.7
[CH2]S(=O)(=O)CC=CCN: [CH2-]S(=O)(=O)CC=CCN | 55.4
CS(=O)(=O)[CH]C=CCN: CS(=O)(=O)[CH-]C=CCN | 49.2
CS(=O)(=O)CC=CC[NH]: CS(=O)(=O)CC=CC[NH-] | 37.2
[CH2]S(=O)(=O)CC=CCO: [CH2-]S(=O)(=O)CC=CCO | 58.7
CS(=O)(=O)[CH]C=CCO: CS(=O)(=O)[CH-]C=CCO | 53.5
CS(=O)(=O)CC=CC[O]: CS(=O)(=O)CC=CC[O-] | 65.9
[CH2]S(=O)(=O)CC=CF: [CH2-]S(=O)(=O)CC=CF | 55.1
CS(=O)(=O)[CH]C=CF: CS(=O)(=O)[CH-]C=CF | 49.2